**Reaction enthalpies from bond strengths (calculated, isolated molecules, 298.15 K, bond dissociation enthalpies in kJ/mol, from a machine-learned potential, ±3 kJ/mol)**

CCc1cccc2cc(C(F)(F)F)[nH]c12 + hydrogen chloride, Cl → CCc1ccc(Cl)c2cc(C(F)(F)F)[nH]c12 + hydrogen, [H][H]: ΔH 60 kJ/mol
  broken: C-H in CCc1cccc2cc(C(F)(F)F)[nH]c12 475, Cl-H in hydrogen chloride, Cl 431
  formed: C-Cl in CCc1ccc(Cl)c2cc(C(F)(F)F)[nH]c12 411, H-H in hydrogen, [H][H] 435